**Reaction enthalpies from bond strengths, computed (isolated molecules, 298.15 K, bond dissociation enthalpies in kcal/mol, machine-learned potential, ±0.5 kcal/mol)**

O=[N+]([O-])OCC(F)(F)F + [H][H] -> O=[NH+][O-] + OCC(F)(F)F
Broken: N-O in O=[N+]([O-])OCC(F)(F)F 38.8, H-H in [H][H] 104.1
Formed: N-H in O=[NH+][O-] 70.4, O-H in OCC(F)(F)F 107.5
ΔH = 142.9 - 177.9 = -35.0 kcal/mol